Heats of reaction, calculated (gas phase, 298.15 K, from a machine-learned potential, ±0.9 kcal/mol)

{"reaction": "Nc1ccc(CC(O)(O)C(F)(F)F)cc1 + chlorine (ClCl) ⇌ Nc1ccc(CC(O)(O)C(F)(F)F)cc1Cl + hydrogen chloride (Cl)", "type": "chlorination of the aromatic ring", "heat_of_reaction_kcal_per_mol": -30.2}
{"reaction": "Nc1ccc(CC(O)(O)CC(=O)O)cc1 + chlorine (ClCl) ⇌ Nc1ccc(CC(O)(O)CC(=O)O)cc1Cl + hydrogen chloride (Cl)", "type": "chlorination of the aromatic ring", "heat_of_reaction_kcal_per_mol": -30.3}
{"reaction": "O=C(O)C(O)(O)C[SiH3] + methane (C) ⇌ CC[SiH3] + O=C(O)C(O)O", "type": "exchange of groups with methane", "heat_of_reaction_kcal_per_mol": 9.6}
{"reaction": "O=C(O)CCC(O)(O)c1ccc([N+](=O)[O-])cc1 + methylamine (CN) ⇌ CNC(=O)CCC(O)(O)c1ccc([N+](=O)[O-])cc1 + water (O)", "type": "condensation of the acid with methylamine", "heat_of_reaction_kcal_per_mol": -8.6}